**Computed geometry (gas phase, Å, at the energy minimum)**

27
C9H16ClN
H -1.2559 0.2327 2.1430
C -0.3785 0.3321 1.5021
H -1.1073 1.6854 -2.7352
C -0.9586 0.7809 -2.1557
H -0.3874 1.3492 1.1058
H 2.9899 -0.3526 1.9102
C -1.8167 -0.7199 -0.3526
H -0.2452 -1.6483 0.7297
H 1.8942 -1.6215 1.4227
C -0.4557 -0.6495 0.3376
C 0.9083 0.0925 2.3149
H 1.2623 1.0395 2.7251
H -1.8428 -1.5991 -0.9989
H 0.7966 -1.1920 -1.3167
H -2.6016 -0.8459 0.3949
Cl -0.9891 -0.5393 -3.4906
C 0.6548 -0.3191 -0.6681
C 2.0153 -0.5370 1.4583
H 2.8225 -0.3341 -0.5439
H 0.6970 -0.5569 3.1656
H 2.0578 1.1122 0.0976
H -3.0266 0.3933 -1.7618
H -2.1978 1.3956 -0.5692
H 1.0225 1.1260 -2.0825
C 1.9756 0.0236 0.0428
C -2.1014 0.5100 -1.2015
N 0.2678 0.8422 -1.4738
SMILES: Cl[C@H]1CC[C@@H]2CCCC[C@@H]2N1

36
C14H16BrN3S2
C -1.8976 -0.9629 -0.9102
C 0.2008 1.1241 4.0862
H -2.3757 2.0081 1.9253
H -2.0927 -2.5292 -3.2291
N 0.0396 0.0029 0.7650
C 0.5926 -0.5885 1.9496
C 0.4184 -0.5039 -0.4893
C 2.8227 0.0169 -0.1964
S 0.1585 2.7264 0.3520
H 1.1016 2.6370 1.2980
H 1.4744 -0.0787 -3.4579
H 0.9372 -1.2251 -5.8454
C -1.1956 -2.0147 -3.5250
H 3.8545 -0.1572 -0.4641
H 1.2809 -1.3738 1.6514
H -0.1826 -1.0397 2.5716
H -1.5136 1.1570 0.0561
H 2.6175 0.7615 0.5601
H -0.3260 2.8871 3.0400
H -1.1373 -2.5981 -5.5436
H 0.6886 1.7111 4.8597
C -1.5371 1.3526 2.1582
C -0.5475 -0.8779 -1.3813
C 1.8374 -0.6536 -0.8059
H 2.0750 -1.3703 -1.5807
S 1.5368 0.4872 3.0767
C 0.4172 -1.3167 -4.9094
C -0.8290 1.9717 3.3584
Br -0.7113 -0.2982 5.1054
H -1.9690 0.3836 2.4185
C -0.3493 -1.2064 -2.7908
H -1.5866 2.2618 4.0876
C 0.6724 -0.7581 -3.6846
N -2.9963 -1.0575 -0.5499
N -0.7156 -2.0781 -4.7982
C -0.7633 1.1995 0.8420
SMILES: C=C/C(=C(/C#N)c1cc[nH]c1)N1CS[C@H](Br)CC[C@H]1S

36
C14H16BrN3S2
H -3.5249 3.9197 1.9684
N -2.1773 2.3257 2.4201
H 1.5941 -1.0857 -2.3881
C 1.0894 -2.5289 0.7094
C 2.0979 -0.1379 -2.5135
H 1.9962 -2.9567 1.1368
H -0.9242 -4.0731 -1.7166
H -1.6717 0.1283 -0.2071
N 0.3611 -0.3120 -0.1880
C 0.3385 3.2299 -1.2809
Br -1.7669 -4.2153 0.5942
H 2.1230 0.8316 1.7682
H -0.5744 0.9281 2.2518
C -0.7674 -3.3777 -0.8966
S -1.5200 -1.8554 -1.4369
C -1.1334 1.7211 1.7872
H 2.2403 1.8781 -1.9663
H 1.0275 -4.3654 -0.3812
S 1.7819 -0.3950 2.1845
C 0.6927 0.9209 -0.7688
H 2.3097 -0.9459 -0.0797
C 0.0419 2.0868 -0.4636
H 1.2528 -2.9609 -1.4091
H 0.3171 -2.6495 1.4706
C 0.7134 -3.3326 -0.5355
H -2.1075 4.0466 -0.3409
C -2.6924 3.3259 1.6385
H -1.2336 -1.2012 0.8520
C -1.9635 3.3662 0.4806
N 0.5543 4.1723 -1.9210
C -0.9693 2.3423 0.5626
H -2.5053 2.0812 3.3351
H 2.8657 -0.0653 -3.2691
C -1.0092 -0.7254 -0.1026
C 1.3910 -1.0501 0.4910
C 1.7527 0.9294 -1.7855
SMILES: C=C/C(=C(\C#N)c1cc[nH]c1)N1CS[C@H](Br)CC[C@@H]1S

20
C7H11ClO
C -1.1250 -0.1437 1.7320
C 0.1213 -0.5838 2.5303
H -1.2804 0.9331 1.8089
C 0.3859 1.1066 -3.0212
C -0.3579 -0.4895 0.4370
Cl 0.1894 -1.5098 -2.5976
H -0.3944 1.4475 -0.4785
H 1.4676 0.0990 -1.4953
H 1.3534 0.6364 1.1968
C 0.9561 -0.3793 1.2467
C 0.4440 0.1135 -1.8763
H -2.0666 -0.6544 1.9200
H 0.9146 0.7950 -3.9367
H -1.5569 0.3268 -1.1638
O -0.1846 2.1636 -2.9462
H 0.3927 -0.0074 3.4109
H 1.7540 -1.0881 1.0346
H -0.5363 -1.5320 0.1695
H 0.0658 -1.6378 2.7971
C -0.5426 0.4042 -0.7680
SMILES: O=C[C@H](Cl)CC1CCC1